Bond lengths and angles, computed (gas phase, atoms numbered as in the SMILES, hydrogens last)

**C#C[C@@H](O[C@@H]1CSC[C@H]1[C@@H](O)c1ccc(C)cc1)n1cncn1**

bond: length (Å)
C1#C2: 1.203
C2-C3: 1.462
C3-O4: 1.405
O4-C5: 1.436
C5-C6: 1.521
C6-S7: 1.816
S7-C8: 1.829
C8-C9: 1.523
C9-C10: 1.534
C10-O11: 1.418
C10-C12: 1.506
C12:C13: 1.390
C13:C14: 1.392
C14:C15: 1.392
C15-C16: 1.503
C15:C17: 1.397
C17:C18: 1.388
C3-N19: 1.449
N19:C20: 1.347
C20:N21: 1.316
N21:C22: 1.362
C22:N23: 1.319
C9-C5: 1.525
C18:C12: 1.394
N23:N19: 1.356

angle: value (degrees)
C1-C2-C3: 179.1
C2-C3-O4: 107.3
C2-C3-N19: 110.8
O4-C3-N19: 112.4
C3-O4-C5: 114.7
O4-C5-C6: 112.2
O4-C5-C9: 109.5
C6-C5-C9: 106.5
C5-C6-S7: 104.7
C6-S7-C8: 94.0
S7-C8-C9: 106.6
C8-C9-C10: 113.2
C8-C9-C5: 104.5
C10-C9-C5: 113.8

**C#C[C@@H](OCC)[C@H](O)N(C(C)=O)c1c(C(C)C)n[nH]c1C#CNO**

bond: length (Å)
C1#C2: 1.205
C2-C3: 1.469
C3-O4: 1.415
O4-C5: 1.420
C5-C6: 1.508
C3-C7: 1.534
C7-O8: 1.389
C7-N9: 1.474
N9-C10: 1.373
C10-C11: 1.507
C10=O12: 1.222
N9-C13: 1.407
C13:C14: 1.415
C14-C15: 1.499
C15-C16: 1.522
C15-C17: 1.530
C14:N18: 1.333
N18:N19: 1.341
N19:C20: 1.354
C20-C21: 1.411
C21#C22: 1.210
C22-N23: 1.354
N23-O24: 1.435
C20:C13: 1.387

angle: value (degrees)
C1-C2-C3: 179.7
C2-C3-O4: 111.9
C2-C3-C7: 111.1
O4-C3-C7: 105.5
C3-O4-C5: 113.4
O4-C5-C6: 107.9
C3-C7-O8: 110.7
C3-C7-N9: 110.3
O8-C7-N9: 110.8
C7-N9-C10: 116.4
C7-N9-C13: 120.6
C10-N9-C13: 122.4
N9-C10-C11: 117.3
N9-C10-O12: 120.5

**C#C[C@@H](OCC)c1c(C#N)ccc(O)c1NC(C)=O**

bond: length (Å)
C1#C2: 1.205
C2-C3: 1.473
C3-O4: 1.423
O4-C5: 1.427
C5-C6: 1.507
C3-C7: 1.513
C7:C8: 1.397
C8-C9: 1.432
C9#N10: 1.159
C8:C11: 1.398
C11:C12: 1.378
C12:C13: 1.397
C13-O14: 1.340
C13:C15: 1.405
C15-N16: 1.415
N16-C17: 1.353
C17-C18: 1.504
C17=O19: 1.228
C15:C7: 1.400

angle: value (degrees)
C1-C2-C3: 179.5
C2-C3-O4: 111.5
C2-C3-C7: 111.3
O4-C3-C7: 108.4
C3-O4-C5: 112.6
O4-C5-C6: 107.8
C3-C7-C8: 120.0
C3-C7-C15: 120.4
C8-C7-C15: 119.6
C7-C8-C9: 120.5
C7-C8-C11: 120.3
C9-C8-C11: 119.2
C8-C9-N10: 179.6
C8-C11-C12: 119.8

**C#C[C@@H](OCNO)Oc1nn[nH]n1**

bond: length (Å)
C1#C2: 1.204
C2-C3: 1.466
C3-O4: 1.397
O4-C5: 1.416
C5-N6: 1.438
N6-O7: 1.425
C3-O8: 1.418
O8-C9: 1.329
C9:N10: 1.352
N10:N11: 1.316
N11:N12: 1.308
N12:N13: 1.326
N13:C9: 1.325

angle: value (degrees)
C1-C2-C3: 176.0
C2-C3-O4: 112.1
C2-C3-O8: 107.2
O4-C3-O8: 107.1
C3-O4-C5: 113.8
O4-C5-N6: 110.4
C5-N6-O7: 108.8
C3-O8-C9: 115.4
O8-C9-N10: 126.4
O8-C9-N13: 120.4
N10-C9-N13: 113.2
C9-N10-N11: 105.6
N10-N11-N12: 105.5
N11-N12-N13: 115.6

**C#C[C@@H](OCSC)S(=O)(=O)CS(=O)(=O)[C@H](O)n1nnc(S)n1**

bond: length (Å)
C1#C2: 1.204
C2-C3: 1.457
C3-O4: 1.400
O4-C5: 1.434
C5-S6: 1.775
S6-C7: 1.802
C3-S8: 1.816
S8=O9: 1.423
S8=O10: 1.439
S8-C11: 1.787
C11-S12: 1.790
S12=O13: 1.428
S12=O14: 1.432
S12-C15: 1.842
C15-O16: 1.358
C15-N17: 1.452
N17:N18: 1.320
N18:N19: 1.306
N19:C20: 1.356
C20-S21: 1.739
C20:N22: 1.326
N22:N17: 1.331

angle: value (degrees)
C1-C2-C3: 179.5
C2-C3-O4: 114.5
C2-C3-S8: 108.4
O4-C3-S8: 105.0
C3-O4-C5: 111.7
O4-C5-S6: 109.6
C5-S6-C7: 98.7
C3-S8-O9: 110.1
C3-S8-O10: 107.1
C3-S8-C11: 103.4
O9-S8-O10: 120.1
O9-S8-C11: 106.0
O10-S8-C11: 108.9
S8-C11-S12: 119.2